# Enthalpies of homolysis, computed (isolated molecules, 298.15 K, some bonds left out, ±0.5 kcal/mol)

## NCC1CN(S)CCO1

| bond | radicals formed | enthalpy of homolysis (kcal/mol) |
| --- | --- | --- |
| N-S | NCC1C[N]CCO1 + sulfanyl radical, [SH] | 62.4 |
| S-H | NCC1CN([S])CCO1 + hydrogen atom, [H] | 70.8 |
| C-C | [CH2]N + SN1C[CH]OCC1 | 82.6 |
| C-N | amino radical, [NH2] + [CH2]C1CN(S)CCO1 | 87.1 |
| C-H | N[CH]C1CN(S)CCO1 + hydrogen atom, [H] | 93.3 |
| C-H | NCC1[CH]N(S)CCO1 + hydrogen atom, [H] | 94.6 |
| C-H | NCC1CN(S)[CH]CO1 + hydrogen atom, [H] | 94.8 |
| C-H | NC[C]1CN(S)CCO1 + hydrogen atom, [H] | 96.6 |
| C-H | NCC1CN(S)C[CH]O1 + hydrogen atom, [H] | 97.4 |
| N-H | [NH]CC1CN(S)CCO1 + hydrogen atom, [H] | 100.3 |

## NCC1CNCCO1

| bond | radicals formed | enthalpy of homolysis (kcal/mol) |
| --- | --- | --- |
| C-C | [CH2]N + [CH]1CNCCO1 | 82.1 |
| C-N | amino radical, [NH2] + [CH2]C1CNCCO1 | 86.6 |
| C-H | N[CH]C1CNCCO1 + hydrogen atom, [H] | 92.0 |
| C-H | NCC1[CH]NCCO1 + hydrogen atom, [H] | 92.2 |
| C-H | NCC1CN[CH]CO1 + hydrogen atom, [H] | 92.3 |
| N-H | NCC1C[N]CCO1 + hydrogen atom, [H] | 94.0 |
| C-H | NC[C]1CNCCO1 + hydrogen atom, [H] | 95.9 |
| C-H | NCC1CNC[CH]O1 + hydrogen atom, [H] | 96.6 |
| N-H | [NH]CC1CNCCO1 + hydrogen atom, [H] | 99.9 |

## NCN1CCOC(Br)C1

| bond | radicals formed | enthalpy of homolysis (kcal/mol) |
| --- | --- | --- |
| C-Br | NCN1C[CH]OCC1 + bromine atom, [Br] | 70.2 |
| C-N | [CH2]N + BrC1C[N]CCO1 | 77.3 |
| C-N | amino radical, [NH2] + [CH2]N1CCOC(Br)C1 | 81.0 |
| C-H | N[CH]N1CCOC(Br)C1 + hydrogen atom, [H] | 91.8 |
| C-H | NCN1[CH]COC(Br)C1 + hydrogen atom, [H] | 95.4 |
| C-H | NCN1CCO[C](Br)C1 + hydrogen atom, [H] | 97.8 |
| C-H | NCN1C[CH]OC(Br)C1 + hydrogen atom, [H] | 98.8 |
| N-H | [NH]CN1CCOC(Br)C1 + hydrogen atom, [H] | 100.2 |